**Calculated enthalpies of isomers of C4H5BrN2O (gas phase, 298.15 K, ±0.8 kJ/mol)**

isomer: enthalpy above the lowest of these (kJ/mol)
NC(=O)/C=C/C=N/Br: 0.0
NC(=O)/C=C\C=N\Br: 3.4
NC(=O)/C=C/C=N\Br: 5.0
NC(=O)/C=C\C=N/Br: 9.8